Deprotonation enthalpy by substituent, computed (gas phase, 298.15 K, machine-learned potential, ±2 kJ/mol)

substituent,molecule,product,deprotonation enthalpy (kJ/mol)
nitroamino,O=C(CN[N+](=O)[O-])NCBr,O=C(CN[N+](=O)[O-])[N-]CBr,1367.0
carboxy,O=C(O)CC(=O)NCBr,O=C(O)CC(=O)[N-]CBr,1381.8
nitro,O=C(C[N+](=O)[O-])NCBr,O=C(C[N+](=O)[O-])[N-]CBr,1389.2
cyano,N#CCC(=O)NCBr,N#CCC(=O)[N-]CBr,1398.1
carbamoyl,NC(=O)CC(=O)NCBr,NC(=O)CC(=O)[N-]CBr,1402.8
nitrooxy,O=C(CO[N+](=O)[O-])NCBr,O=C(CO[N+](=O)[O-])[N-]CBr,1403.2
formyl,O=CCC(=O)NCBr,O=CCC(=O)[N-]CBr,1414.9
acetamido,CC(=O)NCC(=O)NCBr,CC(=O)NCC(=O)[N-]CBr,1428.4